## Tautomeric equilibria, computed (gas phase, 298.15 K, ±0.016 eV)

tautomer A	tautomer B	ΔH (A to B) (eV)	ΔG (A to B) (eV)	B at equilibrium (%)
O=Cc1cccc(C(=O)NCS)c1	O=Cc1cccc(C(O)=NCS)c1	0.541	0.550	<1
C=CCNC(=O)CO	C=CCNC(O)=CO	1.140	1.163	<1
C=CCNC(=O)CO	C=CCN=C(O)CO	0.664	0.687	<1
C=CCNC(=O)CO	C=CCNC(O)C=O	0.801	0.821	<1
O=Cc1cc(S)on1	O=CC1=NOC(=S)C1	0.320	0.359	<1
O=Cc1cc(S)on1	O=Cc1cc(=S)o[nH]1	0.479	0.529	<1